Calculated positions (bohr), relaxed molecules. Atoms in the order of the SMILES, hydrogens last

**C=C(C)/C=C(/O)CBr**

atom x y z
C1 2.846 1.850 -1.025
C2 0.616 2.083 0.150
C3 -0.913 4.469 -0.024
C4 -0.476 0.093 1.742
C5 -0.637 -2.372 1.185
O6 -1.560 -3.991 2.966
C7 0.192 -3.532 -1.235
Br8 -2.519 -5.662 -2.626
H9 3.576 3.355 -2.198
H10 4.008 0.186 -0.791
H11 -2.758 4.092 -0.860
H12 -1.249 5.241 1.858
H13 0.048 5.894 -1.150
H14 -1.277 0.665 3.539
H15 -2.273 -5.435 2.116
H16 1.771 -4.819 -0.990
H17 0.607 -2.125 -2.658

**C/N=C\C=C\c1cccs1**

atom x y z
C1 6.995 -1.092 -0.693
N2 6.328 1.471 -1.447
C3 4.006 2.121 -1.312
C4 1.865 0.605 -0.480
C5 -0.486 1.575 -0.456
C6 -2.765 0.286 0.323
C7 -5.165 1.281 0.337
C8 -7.020 -0.447 1.204
C9 -6.000 -2.733 1.834
S10 -2.798 -2.796 1.382
H11 9.013 -1.353 -0.956
H12 6.006 -2.505 -1.827
H13 6.554 -1.435 1.295
H14 3.558 4.046 -1.886
H15 2.188 -1.324 0.126
H16 -0.756 3.512 -1.075
H17 -5.559 3.193 -0.257
H18 -9.007 -0.024 1.349
H19 -6.958 -4.383 2.544

**COC(=O)C/C(CF)=N/O**

atom x y z
C1 -5.858 0.330 2.330
O2 -3.631 1.697 1.617
C3 -1.903 0.310 0.395
O4 -2.153 -1.898 -0.087
C5 0.355 1.898 -0.317
C6 2.478 0.291 -1.251
C7 3.665 -1.617 0.477
F8 2.899 -1.153 2.936
N9 3.177 0.601 -3.537
O10 5.159 -1.064 -4.129
H11 -5.366 -1.217 3.586
H12 -7.053 1.691 3.285
H13 -6.794 -0.424 0.665
H14 0.921 2.997 1.329
H15 -0.201 3.210 -1.800
H16 3.068 -3.515 -0.044
H17 5.715 -1.491 0.397
H18 5.520 -0.640 -5.853

**C=C[C@H](CCl)O/C=C\C=O**

atom x y z
C1 -4.522 -0.579 -2.601
C2 -2.333 0.608 -2.258
C3 -1.354 1.351 0.283
C4 -0.923 4.174 0.549
Cl5 -3.846 5.817 0.441
O6 1.107 0.284 0.713
C7 1.147 -2.247 1.016
C8 3.298 -3.548 1.343
C9 5.793 -2.373 1.364
O10 7.737 -3.560 1.656
H11 -5.723 -1.058 -1.017
H12 -5.182 -1.077 -4.467
H13 -1.135 1.093 -3.849
H14 -2.645 0.712 1.765
H15 -0.035 4.582 2.353
H16 0.257 4.874 -0.978
H17 -0.677 -3.178 0.986
H18 3.195 -5.567 1.603
H19 5.841 -0.309 1.099

**COC/C=C(/C)CCO**

atom x y z
C1 3.316 -4.078 -3.018
O2 2.856 -1.608 -2.112
C3 2.566 -1.589 0.568
C4 1.948 1.045 1.352
C5 -0.379 1.939 1.791
C6 -0.782 4.671 2.433
C7 -2.761 0.394 1.579
C8 -3.818 0.384 -1.113
O9 -2.459 -1.212 -2.758
H10 3.540 -3.949 -5.054
H11 1.730 -5.326 -2.581
H12 5.040 -4.857 -2.188
H13 1.072 -2.915 1.097
H14 4.331 -2.226 1.438
H15 3.527 2.347 1.455
H16 -1.610 4.851 4.315
H17 -2.107 5.537 1.111
H18 0.976 5.732 2.383
H19 -4.186 1.196 2.839
H20 -2.471 -1.563 2.151
H21 -3.890 2.320 -1.843
H22 -5.743 -0.345 -1.088
H23 -0.693 -0.747 -2.758

**CC#C/C=C\c1cccc(-c2ccccc2)c1**

atom x y z
C1 1.565 5.881 4.513
C2 3.078 3.582 4.342
C3 4.281 1.648 4.152
C4 5.780 -0.580 4.018
C5 5.311 -2.683 2.659
C6 3.202 -3.265 0.971
C7 2.989 -5.741 0.056
C8 1.024 -6.413 -1.546
C9 -0.756 -4.627 -2.276
C10 -0.574 -2.139 -1.410
C11 -2.445 -0.207 -2.173
C12 -3.439 -0.176 -4.618
C13 -5.186 1.650 -5.334
C14 -5.968 3.477 -3.615
C15 -4.994 3.463 -1.174
C16 -3.248 1.639 -0.460
C17 1.407 -1.486 0.200
H18 0.399 5.853 6.207
H19 2.774 7.545 4.593
H20 0.328 6.061 2.878
H21 7.476 -0.563 5.165
H22 6.679 -4.194 2.858
H23 4.373 -7.136 0.620
H24 0.871 -8.337 -2.216
H25 -2.311 -5.169 -3.485
H26 -2.807 -1.562 -5.979
H27 -5.922 1.657 -7.240
H28 -7.327 4.897 -4.171
H29 -5.606 4.864 0.180
H30 -2.524 1.611 1.454
H31 1.577 0.445 0.827